**Bond dissociation enthalpy by substituent (computed, isolated molecules, 298.15 K, machine-learned potential, ±2 kJ/mol)**

substituent: molecule | product | bond dissociation enthalpy (kJ/mol)
methylthio: CSc1cccc(NC(=O)CN)c1 | CSc1cccc([NH])c1 + NC[C]=O | 358
acetamido: CC(=O)Nc1cccc(NC(=O)CN)c1 | CC(=O)Nc1cccc([NH])c1 + NC[C]=O | 360
carboxy: NCC(=O)Nc1cccc(C(=O)O)c1 | NC[C]=O + [NH]c1cccc(C(=O)O)c1 | 362
formyl: NCC(=O)Nc1cccc(C=O)c1 | NC[C]=O + [NH]c1cccc(C=O)c1 | 362
cyano: N#Cc1cccc(NC(=O)CN)c1 | N#Cc1cccc([NH])c1 + NC[C]=O | 364

4-pyridyl: O=C(Cc1ccco1)SCc1ccncc1 | O=C(Cc1ccco1)S[CH]c1ccncc1 + [H] | 354
phenyl: O=C(Cc1ccco1)SCc1ccccc1 | O=C(Cc1ccco1)S[CH]c1ccccc1 + [H] | 359
cyclopropyl: O=C(Cc1ccco1)SCC1CC1 | O=C(Cc1ccco1)S[CH]C1CC1 + [H] | 395
H: CSC(=O)Cc1ccco1 | [CH2]SC(=O)Cc1ccco1 + [H] | 400
2-oxopropyl: CC(=O)CCSC(=O)Cc1ccco1 | CC(=O)C[CH]SC(=O)Cc1ccco1 + [H] | 405

isopropyl: CCc1ccc(C(C)C)o1 | CCc1c[c]c(C(C)C)o1 + [H] | 500
ethyl: CCc1ccc(CC)o1 | CCc1[c]cc(CC)o1 + [H] | 500
mercapto: CCc1ccc(S)o1 | CCc1c[c]c(S)o1 + [H] | 502
formyl: CCc1ccc(C=O)o1 | CCc1c[c]c(C=O)o1 + [H] | 503
chloro: CCc1ccc(Cl)o1 | CCc1c[c]c(Cl)o1 + [H] | 506